# Calculated acidities of C#Cc1nccc(N)n1 (isolated molecules, 298.15 K, ±2 kJ/mol)

ion formed: atom; deprotonation enthalpy (kJ/mol)
C#Cc1nccc([NH-])n1: N; 1458
[C-]#Cc1nccc(N)n1: C; 1546